Effects of one substituent, computed (gas phase, 298.15 K, ±0.6 kcal/mol):

Addition of water to the C≡N bond with O

{"substituent": "trifluoromethyl", "molecule": "N#CC(N)(CO)C(F)(F)F", "product": "NC(=O)C(N)(CO)C(F)(F)F", "reaction_enthalpy_kcal_per_mol": -23.8}
{"substituent": "4-chlorophenyl", "molecule": "N#CC(N)(CO)c1ccc(Cl)cc1", "product": "NC(=O)C(N)(CO)c1ccc(Cl)cc1", "reaction_enthalpy_kcal_per_mol": -21.8}
{"substituent": "ethynyl", "molecule": "C#CC(N)(C#N)CO", "product": "C#CC(N)(CO)C(N)=O", "reaction_enthalpy_kcal_per_mol": -23.8}
{"substituent": "2-oxopropyl", "molecule": "CC(=O)CC(N)(C#N)CO", "product": "CC(=O)CC(N)(CO)C(N)=O", "reaction_enthalpy_kcal_per_mol": -22.3}
{"substituent": "bromo", "molecule": "N#CC(N)(Br)CO", "product": "NC(=O)C(N)(Br)CO", "reaction_enthalpy_kcal_per_mol": -27.8}
{"substituent": "H", "molecule": "N#CC(N)CO", "product": "NC(=O)C(N)CO", "reaction_enthalpy_kcal_per_mol": -21.8}
{"substituent": "methyl", "molecule": "CC(N)(C#N)CO", "product": "CC(N)(CO)C(N)=O", "reaction_enthalpy_kcal_per_mol": -22.1}
{"substituent": "isopropenyl", "molecule": "C=C(C)C(N)(C#N)CO", "product": "C=C(C)C(N)(CO)C(N)=O", "reaction_enthalpy_kcal_per_mol": -22.8}

Deprotonation enthalpy

{"substituent": "hydroxymethyl", "molecule": "CC(=O)OC(CO)NC(=O)c1ccccc1", "product": "CC(=O)OC(CO)[N-]C(=O)c1ccccc1", "deprotonation_enthalpy_kcal_per_mol": 339.6}
{"substituent": "methoxy", "molecule": "COC(NC(=O)c1ccccc1)OC(C)=O", "product": "COC([N-]C(=O)c1ccccc1)OC(C)=O", "deprotonation_enthalpy_kcal_per_mol": 341.1}
{"substituent": "formyl", "molecule": "CC(=O)OC(C=O)NC(=O)c1ccccc1", "product": "CC(=O)OC(C=O)[N-]C(=O)c1ccccc1", "deprotonation_enthalpy_kcal_per_mol": 338.5}
{"substituent": "methoxycarbonyl", "molecule": "COC(=O)C(NC(=O)c1ccccc1)OC(C)=O", "product": "COC(=O)C([N-]C(=O)c1ccccc1)OC(C)=O", "deprotonation_enthalpy_kcal_per_mol": 341.2}
{"substituent": "isopropyl", "molecule": "CC(=O)OC(NC(=O)c1ccccc1)C(C)C", "product": "CC(=O)OC([N-]C(=O)c1ccccc1)C(C)C", "deprotonation_enthalpy_kcal_per_mol": 344.3}
{"substituent": "tert-butyl", "molecule": "CC(=O)OC(NC(=O)c1ccccc1)C(C)(C)C", "product": "CC(=O)OC([N-]C(=O)c1ccccc1)C(C)(C)C", "deprotonation_enthalpy_kcal_per_mol": 341.8}
{"substituent": "trifluoromethyl", "molecule": "CC(=O)OC(NC(=O)c1ccccc1)C(F)(F)F", "product": "CC(=O)OC([N-]C(=O)c1ccccc1)C(F)(F)F", "deprotonation_enthalpy_kcal_per_mol": 334.8}
{"substituent": "acetyl", "molecule": "CC(=O)OC(NC(=O)c1ccccc1)C(C)=O", "product": "CC(=O)OC([N-]C(=O)c1ccccc1)C(C)=O", "deprotonation_enthalpy_kcal_per_mol": 339.0}

{"substituent": "acetamido", "molecule": "CSCOC(=O)C(N)NC(C)=O", "product": "CSCOC(=O)C([NH-])NC(C)=O", "deprotonation_enthalpy_kcal_per_mol": 368.8}
{"substituent": "amino", "molecule": "CSCOC(=O)C(N)N", "product": "CSCOC(=O)C([NH-])N", "deprotonation_enthalpy_kcal_per_mol": 374.5}
{"substituent": "benzyl", "molecule": "CSCOC(=O)C(N)Cc1ccccc1", "product": "CSCOC(=O)C([NH-])Cc1ccccc1", "deprotonation_enthalpy_kcal_per_mol": 379.8}
{"substituent": "methyl", "molecule": "CSCOC(=O)C(C)N", "product": "CSCOC(=O)C(C)[NH-]", "deprotonation_enthalpy_kcal_per_mol": 380.3}
{"substituent": "ethynyl", "molecule": "C#CC(N)C(=O)OCSC", "product": "C#CC([NH-])C(=O)OCSC", "deprotonation_enthalpy_kcal_per_mol": 374.4}
{"substituent": "H", "molecule": "CSCOC(=O)CN", "product": "CSCOC(=O)C[NH-]", "deprotonation_enthalpy_kcal_per_mol": 383.7}
{"substituent": "isopropyl", "molecule": "CSCOC(=O)C(N)C(C)C", "product": "CSCOC(=O)C([NH-])C(C)C", "deprotonation_enthalpy_kcal_per_mol": 377.8}
{"substituent": "methoxycarbonyl", "molecule": "COC(=O)C(N)C(=O)OCSC", "product": "COC(=O)C([NH-])C(=O)OCSC", "deprotonation_enthalpy_kcal_per_mol": 376.8}